Geometry (calculated, isolated molecules, Å, at the energy minimum):

22
C8H10O4
C -1.53 -0.09 -1.17
H 2.07 -2.34 -0.02
H -2.30 -0.79 0.73
C -0.48 -1.81 0.35
H 2.08 2.18 -0.23
O -0.02 -1.68 1.45
H 2.26 3.54 1.01
C 1.61 2.92 0.41
C 0.24 2.66 0.87
H -2.38 -1.95 -0.62
C -0.85 1.15 -0.76
C -0.46 1.41 0.49
C 1.35 -3.11 -0.27
C -1.77 -1.19 -0.13
H -0.63 0.71 1.30
H 1.22 -3.77 0.58
O 0.09 -2.51 -0.63
H -0.07 3.11 1.81
H 1.66 -3.66 -1.14
O 0.50 3.59 -0.17
O -1.91 -0.24 -2.31
H -0.68 1.87 -1.55
SMILES: COC(=O)CC(=O)/C=C/[C@H]1CO1

22
C8H10O4
O 2.66 0.23 -2.02
O -0.31 -0.28 -0.61
C -4.00 0.30 0.86
H -2.15 1.90 2.18
C -2.75 0.90 0.37
H 3.97 -2.01 -2.05
H 3.08 -3.35 -1.28
C 1.79 0.53 0.20
C 2.38 -0.24 -0.94
C -1.74 1.34 1.34
H -4.53 -0.39 0.22
H -4.13 0.16 1.93
O 2.55 -1.53 -0.62
H 2.05 1.58 0.10
H -2.42 0.64 -0.63
O -3.98 1.65 0.42
H 2.17 0.17 1.16
C 3.01 -2.35 -1.69
H 0.21 1.55 2.07
C -0.42 1.14 1.29
H 2.29 -2.32 -2.51
C 0.27 0.39 0.21
SMILES: COC(=O)CC(=O)/C=C\[C@H]1CO1